## Geometry (calculated, gas phase, Å, at the energy minimum)

42
C13H23ClFO2PS
C 2.79 -1.66 -1.90
C -2.80 2.46 2.53
C 1.63 -0.87 0.17
H -0.64 -1.70 -2.32
C 1.75 -0.00 1.42
P -0.18 0.82 -1.36
S 0.65 -0.54 2.75
H 2.94 -2.64 -1.44
H -1.55 -1.25 2.51
H 0.87 0.08 -3.18
O -1.57 0.62 1.67
C -2.08 1.18 2.88
C 0.27 -1.80 -1.72
H -0.28 2.18 0.71
H -1.25 1.36 3.57
C -0.93 -0.62 1.86
C -0.84 -1.31 0.50
H -3.61 2.26 1.84
H 1.17 2.52 -0.27
H 0.30 -2.82 -1.35
H 1.76 -1.90 0.50
H -3.21 2.91 3.43
H 3.71 -0.57 -0.29
C -2.01 0.81 -1.44
H -2.75 0.46 3.35
O 1.41 -0.63 -3.56
H -1.82 -1.25 0.04
H -2.36 -0.08 -1.97
H -2.11 3.17 2.08
C 2.75 -0.58 -0.83
C 1.47 -1.68 -2.66
F 1.45 -2.83 -3.43
C 0.11 2.28 -0.29
H 2.75 -0.12 1.84
H 3.58 -1.49 -2.63
C 0.24 -0.83 -0.50
Cl -0.67 -3.07 0.88
H -2.30 1.67 -2.05
H 1.60 1.05 1.21
H 2.63 0.40 -1.29
H -0.39 3.11 -0.80
H -2.48 0.88 -0.47
SMILES: CCO[C@@H]1SC[C@@H]2CC[C@@](O)(F)C[C@@]2(P(C)C)[C@H]1Cl

42
C13H23ClFO2PS
C 0.68 -2.48 2.02
O 0.42 0.10 -3.07
C 2.15 0.74 0.46
H 1.89 1.79 0.57
H 0.64 1.28 -6.17
H -0.15 -1.34 -1.06
H -0.42 0.01 -5.53
H 1.13 0.15 2.22
H -0.18 1.89 -3.90
H 0.97 -3.53 1.98
C 0.61 1.14 -4.03
H 1.33 -0.22 -5.52
H 0.83 2.30 2.66
F -0.84 -2.97 0.31
H -0.72 3.08 2.94
H 1.58 1.62 -3.87
H -1.31 -0.55 2.47
H 2.61 -1.67 1.55
H -0.52 1.37 3.33
C 1.59 -1.62 1.16
C -0.36 -0.30 -0.87
O -1.65 -3.00 2.41
C -0.31 0.02 0.65
H -2.86 1.09 2.13
H 1.62 -2.01 0.15
H 0.72 -2.16 3.07
C -0.76 -2.36 1.57
H 3.14 0.60 0.88
C 0.54 0.55 -1.75
H -1.34 -3.90 2.54
S 2.30 0.34 -1.29
C -1.23 -0.92 1.45
C 0.54 0.51 -5.40
H 0.27 1.60 -1.66
C -2.62 1.76 1.31
Cl -2.04 -0.06 -1.49
C -0.24 2.15 2.62
H -2.91 2.77 1.60
H -2.23 -0.94 1.03
H -3.20 1.48 0.43
C 1.14 -0.16 1.17
P -0.83 1.84 0.91
SMILES: CCO[C@@H]1SC[C@@H]2CC[C@](O)(F)C[C@]2(P(C)C)[C@H]1Cl

46
C14H22BNO6S2
H 0.36 -1.10 -2.02
C -0.54 2.12 -0.05
C -2.21 3.44 1.10
C 1.67 2.89 -0.58
C 0.43 3.11 0.03
H -4.80 3.77 3.22
O 0.10 -2.69 -0.45
H 3.22 -2.37 2.56
H 0.24 4.05 0.53
H -0.94 -4.27 0.37
H 1.32 -0.69 0.88
C -0.96 -3.64 -0.52
O 2.32 -2.53 -2.75
O -3.84 1.79 2.20
N 1.18 -0.50 -2.00
S 1.38 -3.68 1.73
H 3.08 -0.52 1.02
C 1.33 -3.25 -0.04
H -2.89 5.39 0.53
H 2.42 3.66 -0.53
O -1.78 2.20 0.50
C 2.26 -1.24 0.98
C -0.90 -4.46 -1.79
B -3.44 3.07 2.03
H 3.39 -2.71 -0.12
O -4.08 4.09 2.67
C -2.55 4.48 0.04
H -1.40 3.82 1.74
H -1.76 -5.14 -1.83
C -0.27 0.92 -0.71
H 0.00 -5.06 -1.85
S 2.49 -1.46 -1.82
H 2.90 1.56 -1.73
H -1.03 0.15 -0.74
H -0.94 -3.82 -2.67
H 1.67 -1.66 3.04
H -3.36 4.11 -0.60
O 3.65 -0.64 -1.84
C 2.42 -2.20 -0.19
H 1.55 -4.15 -0.62
C 1.95 1.71 -1.25
C 2.22 -2.12 2.22
H -1.87 -3.05 -0.49
H -1.70 4.71 -0.59
H -3.28 1.21 1.68
C 0.97 0.72 -1.31
SMILES: CCO[C@@H]1SCC[C@@H]1S(=O)(=O)Nc1cccc(O[C@@H](C)B(O)O)c1

32
C10H19NOS
H -1.23 -2.15 -0.83
S 0.71 -1.74 1.32
H -0.37 1.51 -0.15
C 3.83 1.40 1.86
H 0.34 0.23 -3.44
H -1.62 -1.10 -2.83
H -1.12 -3.21 1.43
C -1.66 -0.02 -2.67
H -2.77 -2.01 0.03
H -3.44 -0.15 -1.44
C -0.25 0.52 -2.57
H -0.28 1.62 -2.54
H -2.21 0.28 0.73
O 1.78 0.65 0.93
C -1.06 -2.13 1.31
C 2.50 0.74 2.16
H -2.59 1.39 -1.34
C 0.52 0.06 1.06
C -2.44 0.30 -1.40
H -0.00 0.46 1.94
H 1.36 0.24 -1.33
N 0.39 -0.03 -1.38
C -1.73 -1.67 0.02
H 2.65 -0.26 2.58
C -1.71 -0.16 -0.14
H 4.40 1.51 2.78
H 3.68 2.39 1.43
H 4.40 0.80 1.16
H 1.92 1.33 2.87
H -1.54 -1.67 2.18
H -2.17 0.41 -3.54
C -0.28 0.41 -0.18
SMILES: CCO[C@@H]1SCC[C@@H]2CCCN[C@@H]21

32
C10H19NOS
H 1.26 -1.49 0.57
H -2.77 1.05 0.33
H 0.33 -3.56 -0.04
H 1.05 0.97 -0.90
H -2.06 -3.59 -0.79
H -2.80 -1.47 0.20
C 2.84 1.48 0.75
C -1.45 -2.70 -0.92
C -1.49 2.35 -0.78
H 3.45 1.58 2.81
H 2.57 2.54 0.69
O 1.67 0.72 1.05
C -0.32 -2.70 0.10
N 0.47 -1.48 -0.06
H -3.08 1.06 -1.41
C 3.84 1.24 1.85
H -3.06 -1.40 -1.54
C -0.31 -0.28 0.20
H -0.76 -2.77 1.11
H 4.76 1.78 1.64
C -2.29 -1.44 -0.77
C 0.64 0.91 0.12
H -0.75 -0.28 1.21
H -1.01 -2.73 -1.92
C -1.43 -0.18 -0.83
H -0.95 -0.14 -1.82
H -1.01 2.42 -1.76
H 4.07 0.18 1.93
H -2.12 3.23 -0.66
H 3.23 1.17 -0.22
S -0.22 2.48 0.50
C -2.29 1.07 -0.65
SMILES: CCO[C@@H]1SCC[C@@H]2CCCN[C@H]21